## Conformers of C=CC[C@@H]1CC[C@H](N(C)C)C1=O, computed (isolated molecules, atoms numbered as in the SMILES, hydrogens last, ±0.1 kcal/mol)

| conformer | shape | ΔE (kcal/mol) |
| --- | --- | --- |
| 1 | C1-C2-C3-C4 117°; C2-C3-C4-C5 -66°; C6-C7-N8-C9 175° | 0.00 |
| 2 | C1-C2-C3-C4 117°; C2-C3-C4-C5 -69°; C6-C7-N8-C9 -74° | 0.25 |
| 3 | C1-C2-C3-C4 -125°; C2-C3-C4-C5 55°; C6-C7-N8-C9 174° | 0.25 |
| 4 | C1-C2-C3-C4 116°; C2-C3-C4-C5 -71°; C6-C7-N8-C9 50° | 0.40 |
| 5 | C1-C2-C3-C4 -114°; C2-C3-C4-C5 57°; C6-C7-N8-C9 -71° | 0.59 |